Conformers, calculated (gas phase, atoms numbered as in the SMILES, hydrogens last, from a machine-learned potential, ±0.4 kJ/mol)

CS[C@H]1CCC[C@H]2[C@@H](CSc3nnnc4nonc34)CCC[C@H]21:

conformer: shape | ΔE (kJ/mol)
- 1: C1-S2-C3-C4 74°; C7-C8-C9-S10 -166°; C8-C9-S10-C11 -100°; C9-S10-C11-N12 -2°; S2 on C3 equatorial; C8 on C7 equatorial; C22 on C23 axial; C6 on C7 axial; C9 on C8 equatorial; C3 on C23 equatorial | 0.00
- 2: C1-S2-C3-C4 -38°; C7-C8-C9-S10 -164°; C8-C9-S10-C11 78°; C9-S10-C11-N12 2°; S2 on C3 equatorial; C8 on C7 equatorial; C22 on C23 axial; C6 on C7 axial; C9 on C8 equatorial; C3 on C23 equatorial | 2.20
- 3: C1-S2-C3-C4 -37°; C7-C8-C9-S10 -64°; C8-C9-S10-C11 121°; C9-S10-C11-N12 1°; S2 on C3 equatorial; C8 on C7 equatorial; C22 on C23 axial; C6 on C7 axial; C9 on C8 equatorial; C3 on C23 equatorial | 5.46
- 4: C1-S2-C3-C4 177°; C7-C8-C9-S10 -57°; C8-C9-S10-C11 -178°; C9-S10-C11-N12 177°; S2 on C3 equatorial; C8 on C7 equatorial; C22 on C23 axial; C6 on C7 axial; C9 on C8 equatorial; C3 on C23 equatorial | 11.08
- 5: C1-S2-C3-C4 74°; C7-C8-C9-S10 -67°; C8-C9-S10-C11 97°; C9-S10-C11-N12 -148°; S2 on C3 equatorial; C8 on C7 equatorial; C22 on C23 axial; C6 on C7 axial; C9 on C8 equatorial; C3 on C23 equatorial | 15.66

CC(C)(CO[C@H]1C[C@]2(C(F)(F)F)CSC[C@H]12)Oc1nnns1:

- 1: C1-C2-C4-O5 67°; C2-C4-O5-C6 174°; C4-O5-C6-C7 -174°; C7-C8-C9-F10 -72°; C1-C2-O17-C18 -170° | 0.00
- 2: C1-C2-C4-O5 170°; C2-C4-O5-C6 -173°; C4-O5-C6-C7 72°; C7-C8-C9-F10 -74°; C1-C2-O17-C18 -70° | 1.23
- 3: C1-C2-C4-O5 -53°; C2-C4-O5-C6 -100°; C4-O5-C6-C7 -177°; C7-C8-C9-F10 -74°; C1-C2-O17-C18 -179° | 5.08
- 4: C1-C2-C4-O5 -64°; C2-C4-O5-C6 -173°; C4-O5-C6-C7 -177°; C7-C8-C9-F10 46°; C1-C2-O17-C18 172° | 7.00
- 5: C1-C2-C4-O5 65°; C2-C4-O5-C6 179°; C4-O5-C6-C7 -175°; C7-C8-C9-F10 166°; C1-C2-O17-C18 -63° | 9.11

C=C(C)NC(=S)NC(=C)C:

- 1: C1-C2-N4-C5 28°; C2-N4-C5-S6 -171°; N4-C5-N7-C8 -180°; C5-N7-C8-C9 7° | 0.00
- 2: C1-C2-N4-C5 148°; C2-N4-C5-S6 -4°; N4-C5-N7-C8 -10°; C5-N7-C8-C9 -27° | 0.66
- 3: C1-C2-N4-C5 5°; C2-N4-C5-S6 -143°; N4-C5-N7-C8 37°; C5-N7-C8-C9 5° | 4.62
- 4: C1-C2-N4-C5 -163°; C2-N4-C5-S6 -149°; N4-C5-N7-C8 42°; C5-N7-C8-C9 2° | 4.64
- 5: C1-C2-N4-C5 -172°; C2-N4-C5-S6 -142°; N4-C5-N7-C8 38°; C5-N7-C8-C9 -173° | 9.49

C[P@](CCc1ccccc1)C(C)(C)[C@H]1CCO[C@H]1OC(F)(F)F:

- 1: C1-P2-C3-C4 94°; P2-C3-C4-C5 -63°; C3-C4-C5-C6 103°; C1-P2-C11-C12 64°; P2-C11-C14-C15 75° | 0.00
- 2: C1-P2-C3-C4 154°; P2-C3-C4-C5 180°; C3-C4-C5-C6 -87°; C1-P2-C11-C12 41°; P2-C11-C14-C15 67° | 6.61
- 3: C1-P2-C3-C4 70°; P2-C3-C4-C5 177°; C3-C4-C5-C6 89°; C1-P2-C11-C12 159°; P2-C11-C14-C15 -179° | 6.64
- 4: C1-P2-C3-C4 80°; P2-C3-C4-C5 176°; C3-C4-C5-C6 94°; C1-P2-C11-C12 -176°; P2-C11-C14-C15 88° | 6.95

C[P@](CCc1ccccc1)C(C)(C)[C@H]1CCO[C@@H]1OC(F)(F)F:

- 1: C1-P2-C3-C4 95°; P2-C3-C4-C5 -61°; C3-C4-C5-C6 -77°; C1-P2-C11-C12 -179°; P2-C11-C14-C15 -177° | 0.00
- 2: C1-P2-C3-C4 94°; P2-C3-C4-C5 -62°; C3-C4-C5-C6 101°; C1-P2-C11-C12 63°; P2-C11-C14-C15 -168° | 2.73
- 3: C1-P2-C3-C4 147°; P2-C3-C4-C5 69°; C3-C4-C5-C6 -110°; C1-P2-C11-C12 -50°; P2-C11-C14-C15 66° | 3.05
- 4: C1-P2-C3-C4 91°; P2-C3-C4-C5 70°; C3-C4-C5-C6 73°; C1-P2-C11-C12 -60°; P2-C11-C14-C15 65° | 6.61
- 5: C1-P2-C3-C4 157°; P2-C3-C4-C5 -179°; C3-C4-C5-C6 -94°; C1-P2-C11-C12 41°; P2-C11-C14-C15 180° | 6.70

C[P@](CCc1ccccc1)C(C)(C)[C@@H]1CCO[C@H]1OC(F)(F)F:

- 1: C1-P2-C3-C4 86°; P2-C3-C4-C5 66°; C3-C4-C5-C6 -107°; C1-P2-C11-C12 63°; P2-C11-C14-C15 45° | 0.00
- 2: C1-P2-C3-C4 96°; P2-C3-C4-C5 -62°; C3-C4-C5-C6 -75°; C1-P2-C11-C12 67°; P2-C11-C14-C15 50° | 0.32
- 3: C1-P2-C3-C4 69°; P2-C3-C4-C5 175°; C3-C4-C5-C6 83°; C1-P2-C11-C12 163°; P2-C11-C14-C15 -58° | 2.19
- 4: C1-P2-C3-C4 94°; P2-C3-C4-C5 -62°; C3-C4-C5-C6 102°; C1-P2-C11-C12 -61°; P2-C11-C14-C15 174° | 2.71
- 5: C1-P2-C3-C4 69°; P2-C3-C4-C5 176°; C3-C4-C5-C6 86°; C1-P2-C11-C12 41°; P2-C11-C14-C15 -67° | 5.18